Geometry, calculated (gas phase, Å, at the energy minimum)

48
C16H28ClNOS
H -0.6864 2.5312 -1.7212
C 0.4970 -0.6092 -0.8657
H 0.2059 -4.3997 0.1182
C -0.9248 3.1147 3.2197
C -0.1065 -3.3708 -0.0719
H 0.8752 4.2012 -2.7290
O 0.3146 2.5203 0.0773
H 1.7730 2.8193 -2.0856
H -1.1733 -3.3157 0.1618
H -1.1844 -4.7355 -2.1303
C -0.1412 -1.5726 -1.8567
C 0.6356 -2.4029 0.8417
C 0.1008 -3.0507 -1.5512
C 0.7633 0.0114 1.6275
H 0.8270 -0.5540 2.5627
C -0.7591 1.9899 0.8050
H 1.1001 2.7150 2.5780
C -2.1680 -2.7766 -2.2825
H -1.1163 0.6553 2.3887
H 1.5805 -0.6409 -1.0141
H -1.9193 -0.7314 -2.4675
H -2.7306 -2.6963 -3.2133
C -0.0925 3.2079 -1.0943
C 0.2417 2.1741 2.9676
C -0.9594 -3.7126 -2.4303
C 0.1802 -0.9660 0.5860
S -1.7704 3.2939 1.6129
H 1.7262 4.3391 -1.1856
H 0.4549 -2.6682 1.8856
H 2.6085 1.0137 2.1612
H -1.4261 1.4270 0.1456
H -0.5994 4.0853 3.5836
N -1.6094 -1.4757 -1.8611
H -0.9103 -0.9589 0.6959
H -1.6118 2.6719 3.9375
H -2.8546 -3.1437 -1.5177
H 0.2744 -1.3645 -2.8531
H -0.6212 -3.7305 -3.4672
C 2.1837 0.4767 1.3132
H 1.7154 -2.4836 0.6744
H 2.2186 1.1275 0.4443
C 1.1474 3.6695 -1.8186
H 0.1872 0.4095 -1.1019
H -0.7273 4.0542 -0.8171
H 2.8240 -0.3869 1.1290
C -0.2323 1.1364 1.9560
Cl 0.7761 1.4362 4.5075
H 1.1136 -3.3340 -1.8453
SMILES: CCO[C@@H]1SC[C@@H](Cl)[C@@H]1[C@H](C)[C@@H]1CC[C@H]2CCN[C@H]2C1

35
C15H14N4O2
C -1.4305 1.1890 -0.9182
N 2.2070 1.2178 0.8473
H 0.4037 -0.2269 -1.9336
C -0.5904 2.0238 -1.7119
H -5.2956 3.9457 -4.1557
H 2.2868 2.1848 1.1059
H 1.8730 0.5527 1.5214
N -1.2879 2.7793 -2.5420
H -0.9293 0.1155 2.5770
C 0.3748 -2.8152 3.6915
H 0.4828 2.1253 -1.6907
C -2.7062 1.5056 -1.3194
C 2.4470 0.8704 -0.4312
H 3.1391 -0.0357 -2.3619
C -3.5869 3.0118 -3.0036
C 2.1947 -0.5852 -0.8055
H 1.2862 -4.2973 2.4346
C -0.2102 -0.5508 0.0973
C -0.4365 -0.8461 2.5631
C 0.6962 -0.8253 -1.0741
H 0.6007 -1.8717 -1.3682
O 2.9319 -0.8901 -1.9564
H 2.5340 -1.2297 0.0073
C 0.8079 -3.3292 2.4757
H -0.5839 -1.1633 4.6749
H 0.9705 -3.0195 0.3690
C 0.6290 -2.6000 1.3048
N -2.5832 2.4411 -2.3039
O 2.8219 1.6583 -1.2854
C -4.4988 3.5044 -3.6123
N -1.1543 0.3157 0.1361
H -3.6666 1.1461 -0.9985
C -0.2463 -1.5693 3.7318
C -0.0014 -1.3532 1.3332
H 0.5209 -3.3791 4.6017
SMILES: C#Cn1cc(/N=C(\C[C@@H](O)C(N)=O)c2ccccc2)cn1

29
C13H13NOS
H -4.4034 -2.3405 -1.7019
C -3.5568 -1.7949 -2.0945
H 3.5888 2.2064 5.0520
N 2.5378 0.5517 2.5691
H -2.0617 1.5657 -0.4486
H 1.7243 -1.7814 1.3140
H 4.2885 0.7140 4.3933
H -3.4611 -2.9345 -3.9128
C -1.9124 -0.0368 -1.8495
C -3.0277 -2.1293 -3.3368
H -0.8588 1.8124 -1.6986
H -0.1835 -1.5781 -0.4942
C 1.2469 -0.8539 1.0334
C 1.5683 0.3531 1.5849
H -1.5255 -1.6717 -4.8009
C 3.9594 1.7224 4.1520
C 2.8732 1.7598 3.1085
C -1.9408 -1.4194 -3.8353
H 3.0174 -0.2691 2.8922
C -3.0001 -0.7560 -1.3569
S 0.6239 1.6397 0.9270
C -1.3877 -0.3807 -3.0940
H 4.8073 2.2986 3.7887
C 0.2154 -0.7413 0.0589
O 2.3302 2.7919 2.7617
C -0.2215 0.5394 -0.1071
H -0.5405 0.1697 -3.4831
H -3.4118 -0.4986 -0.3892
C -1.2883 1.0611 -1.0321
SMILES: CC(=O)Nc1ccc(Cc2ccccc2)s1